**Computed heats of reaction (gas phase, 298.15 K, ±0.7 kcal/mol)**

| reaction | type | heat of reaction (kcal/mol) | Gibbs energy of reaction (kcal/mol) |
| --- | --- | --- | --- |
| CSCC(O)CC(C)=O + hydroxylamine (NO) → CSCC(O)CC(C)=NO + water (O) | oxime formation | -10.4 | -8.3 |
| C#CCNC(=O)NCOC(C)=O + methane (C) → propyne (C#CC) + CNC(=O)NCOC(C)=O | exchange of groups with methane | 0.9 | -0.7 |
| N#Cc1ccc(C(F)(F)F)s1 + methane (C) → Cc1ccc(C#N)s1 + fluoroform (FC(F)F) | exchange of groups with methane | 0.5 | -1.7 |